## Conformers (calculated, isolated molecules, atoms numbered as in the SMILES, hydrogens last, ±0.1 kcal/mol)

### C=C[C@@H](O/C=C/S)[Si](C)(C)C

{"conformer": "1", "shape": "C1-C2-C3-O4 147°; C2-C3-O4-C5 -71°; C3-O4-C5-C6 -1°; C5-C6-S7-H18 -115°; C2-C3-Si8-C9 62°", "relative_energy_kcal_per_mol": 0.00}
{"conformer": "2", "shape": "C1-C2-C3-O4 -11°; C2-C3-O4-C5 -74°; C3-O4-C5-C6 177°; C5-C6-S7-H18 115°; C2-C3-Si8-C9 176°", "relative_energy_kcal_per_mol": 0.44}
{"conformer": "3", "shape": "C1-C2-C3-O4 -12°; C2-C3-O4-C5 -79°; C3-O4-C5-C6 6°; C5-C6-S7-H18 3°; C2-C3-Si8-C9 55°", "relative_energy_kcal_per_mol": 1.84}
{"conformer": "4", "shape": "C1-C2-C3-O4 136°; C2-C3-O4-C5 -68°; C3-O4-C5-C6 -163°; C5-C6-S7-H18 -1°; C2-C3-Si8-C9 -178°", "relative_energy_kcal_per_mol": 2.97}
{"conformer": "5", "shape": "C1-C2-C3-O4 -9°; C2-C3-O4-C5 -145°; C3-O4-C5-C6 -3°; C5-C6-S7-H18 -2°; C2-C3-Si8-C9 -62°", "relative_energy_kcal_per_mol": 3.78}

### C=C[C@@H](O/C=C\S)c1ccc(F)cc1

{"conformer": "1", "shape": "C1-C2-C3-O4 -7°; C2-C3-O4-C5 -74°; C3-O4-C5-C6 163°; C5-C6-S7-H21 5°; C2-C3-C8-C9 127°", "relative_energy_kcal_per_mol": 0.00}
{"conformer": "2", "shape": "C1-C2-C3-O4 122°; C2-C3-O4-C5 -173°; C3-O4-C5-C6 179°; C5-C6-S7-H21 -4°; C2-C3-C8-C9 91°", "relative_energy_kcal_per_mol": 0.00}
{"conformer": "3", "shape": "C1-C2-C3-O4 123°; C2-C3-O4-C5 -65°; C3-O4-C5-C6 -167°; C5-C6-S7-H21 5°; C2-C3-C8-C9 -98°", "relative_energy_kcal_per_mol": 0.17}
{"conformer": "4", "shape": "C1-C2-C3-O4 123°; C2-C3-O4-C5 -66°; C3-O4-C5-C6 163°; C5-C6-S7-H21 -169°; C2-C3-C8-C9 81°", "relative_energy_kcal_per_mol": 1.14}
{"conformer": "5", "shape": "C1-C2-C3-O4 118°; C2-C3-O4-C5 67°; C3-O4-C5-C6 -162°; C5-C6-S7-H21 2°; C2-C3-C8-C9 18°", "relative_energy_kcal_per_mol": 1.42}

### C=C[C@@H](O/C=C/S)c1ccc(N)cc1

{"conformer": "1", "shape": "C1-C2-C3-O4 -131°; C2-C3-O4-C5 -164°; C3-O4-C5-C6 -4°; C5-C6-S7-H21 0°; C2-C3-C8-C9 96°", "relative_energy_kcal_per_mol": 0.00}
{"conformer": "2", "shape": "C1-C2-C3-O4 124°; C2-C3-O4-C5 -166°; C3-O4-C5-C6 -4°; C5-C6-S7-H21 1°; C2-C3-C8-C9 -87°", "relative_energy_kcal_per_mol": 0.46}
{"conformer": "3", "shape": "C1-C2-C3-O4 -3°; C2-C3-O4-C5 -175°; C3-O4-C5-C6 154°; C5-C6-S7-H21 -4°; C2-C3-C8-C9 -63°", "relative_energy_kcal_per_mol": 0.96}
{"conformer": "4", "shape": "C1-C2-C3-O4 -134°; C2-C3-O4-C5 -170°; C3-O4-C5-C6 179°; C5-C6-S7-H21 0°; C2-C3-C8-C9 -76°", "relative_energy_kcal_per_mol": 0.99}
{"conformer": "5", "shape": "C1-C2-C3-O4 124°; C2-C3-O4-C5 -173°; C3-O4-C5-C6 160°; C5-C6-S7-H21 0°; C2-C3-C8-C9 96°", "relative_energy_kcal_per_mol": 1.37}

### C=C[C@@H](O/C=C\S)c1ccc(N)cc1

{"conformer": "1", "shape": "C1-C2-C3-O4 -133°; C2-C3-O4-C5 -170°; C3-O4-C5-C6 -162°; C5-C6-S7-H21 -1°; C2-C3-C8-C9 101°", "relative_energy_kcal_per_mol": 0.00}
{"conformer": "2", "shape": "C1-C2-C3-O4 -5°; C2-C3-O4-C5 -176°; C3-O4-C5-C6 162°; C5-C6-S7-H21 -4°; C2-C3-C8-C9 118°", "relative_energy_kcal_per_mol": 0.36}
{"conformer": "3", "shape": "C1-C2-C3-O4 122°; C2-C3-O4-C5 -176°; C3-O4-C5-C6 -162°; C5-C6-S7-H21 -7°; C2-C3-C8-C9 -84°", "relative_energy_kcal_per_mol": 0.46}
{"conformer": "4", "shape": "C1-C2-C3-O4 121°; C2-C3-O4-C5 -66°; C3-O4-C5-C6 -167°; C5-C6-S7-H21 4°; C2-C3-C8-C9 95°", "relative_energy_kcal_per_mol": 0.71}
{"conformer": "5", "shape": "C1-C2-C3-O4 124°; C2-C3-O4-C5 -65°; C3-O4-C5-C6 -174°; C5-C6-S7-H21 5°; C2-C3-C8-C9 -88°", "relative_energy_kcal_per_mol": 0.79}

### C=C[C@@H](O/C=C/SC)B(O)O

{"conformer": "1", "shape": "C1-C2-C3-O4 -7°; C2-C3-O4-C5 -75°; C3-O4-C5-C6 -178°; C5-C6-S7-C8 -117°; C2-C3-B9-O10 -120°", "relative_energy_kcal_per_mol": 0.00}
{"conformer": "2", "shape": "C1-C2-C3-O4 128°; C2-C3-O4-C5 -68°; C3-O4-C5-C6 -172°; C5-C6-S7-C8 -119°; C2-C3-B9-O10 62°", "relative_energy_kcal_per_mol": 1.09}
{"conformer": "3", "shape": "C1-C2-C3-O4 133°; C2-C3-O4-C5 -68°; C3-O4-C5-C6 -169°; C5-C6-S7-C8 -120°; C2-C3-B9-O10 47°", "relative_energy_kcal_per_mol": 2.29}

### C=C[C@@H](O/C=C/SC)C1CC1

{"conformer": "1", "shape": "C1-C2-C3-O4 134°; C2-C3-O4-C5 -77°; C3-O4-C5-C6 3°; C5-C6-S7-C8 115°; C2-C3-C9-C10 -155°", "relative_energy_kcal_per_mol": 0.00}
{"conformer": "2", "shape": "C1-C2-C3-O4 126°; C2-C3-O4-C5 -163°; C3-O4-C5-C6 -159°; C5-C6-S7-C8 -119°; C2-C3-C9-C10 83°", "relative_energy_kcal_per_mol": 0.79}
{"conformer": "3", "shape": "C1-C2-C3-O4 127°; C2-C3-O4-C5 -145°; C3-O4-C5-C6 -9°; C5-C6-S7-C8 117°; C2-C3-C9-C10 -146°", "relative_energy_kcal_per_mol": 0.81}
{"conformer": "4", "shape": "C1-C2-C3-O4 136°; C2-C3-O4-C5 -158°; C3-O4-C5-C6 0°; C5-C6-S7-C8 115°; C2-C3-C9-C10 45°", "relative_energy_kcal_per_mol": 0.82}
{"conformer": "5", "shape": "C1-C2-C3-O4 -138°; C2-C3-O4-C5 63°; C3-O4-C5-C6 162°; C5-C6-S7-C8 119°; C2-C3-C9-C10 90°", "relative_energy_kcal_per_mol": 1.03}